Relaxed molecules: calculated positions (Å); atoms in the order of the SMILES, hydrogens last

Positions:
C1 1.265 0.464 1.830
C2 0.282 0.988 2.840
O3 0.615 1.606 3.826
C4 -1.190 0.679 2.595
N5 -1.572 0.795 1.202
C6 -1.640 2.138 0.648
C7 -1.686 -0.341 0.456
O8 -1.560 -1.452 0.950
C9 -1.987 -0.183 -1.023
C10 -1.260 -1.258 -1.834
C11 0.234 -1.113 -1.715
C12 0.984 -2.017 -0.966
C13 2.359 -1.852 -0.820
C14 3.000 -0.772 -1.416
C15 2.262 0.136 -2.167
C16 0.891 -0.036 -2.316
H17 1.043 -0.577 1.590
H18 1.180 1.021 0.895
H19 2.274 0.566 2.218
H20 -1.788 1.347 3.212
H21 -1.369 -0.352 2.897
H22 -0.747 2.396 0.076
H23 -1.726 2.839 1.475
H24 -2.515 2.260 0.014
H25 -3.069 -0.280 -1.150
H26 -1.705 0.801 -1.388
H27 -1.566 -2.240 -1.479
H28 -1.562 -1.167 -2.878
H29 0.480 -2.842 -0.480
H30 2.925 -2.562 -0.234
H31 4.066 -0.641 -1.298
H32 2.754 0.974 -2.642
H33 0.324 0.669 -2.913

Bonds of each atom but hydrogen, with their lengths:
C1: C2 1.504, H17 1.091, H18 1.092, H19 1.086
C2: C1 1.504, O3 1.210, C4 1.524
O3: C2 1.210
C4: C2 1.524, N5 1.449, H20 1.088, H21 1.089
N5: C4 1.449, C6 1.454, C7 1.364
C6: N5 1.454, H22 1.091, H23 1.088, H24 1.087
C7: N5 1.364, O8 1.222, C9 1.518
O8: C7 1.222
C9: C7 1.518, C10 1.530, H25 1.094, H26 1.087
C10: C9 1.530, C11 1.506, H27 1.088, H28 1.091
C11: C10 1.506, C12 1.393, C16 1.397
C12: C11 1.393, C13 1.393, H29 1.082
C13: C12 1.393, C14 1.390, H30 1.081
C14: C13 1.390, C15 1.390, H31 1.080
C15: C14 1.390, C16 1.390, H32 1.082
C16: C11 1.397, C15 1.390, H33 1.084

Double bonds: C2=O3, C7=O8
Aromatic bonds: C11:C12, C11:C16, C12:C13, C13:C14, C14:C15, C15:C16

SMILES: CC(=O)CN(C)C(=O)CCc1ccccc1

---

Positions:
C1 2.122 3.159 0.461
C2 1.145 2.290 -0.187
C3 0.337 1.571 -0.721
C4 -0.638 0.703 -1.356
C5 -1.416 -0.309 -0.576
C6 -0.264 -1.142 -0.133
O7 -0.539 -2.514 0.082
C8 -0.886 -2.833 1.338
F9 0.049 -2.495 2.230
F10 -2.018 -2.237 1.725
F11 -1.064 -4.139 1.394
C12 -0.383 -0.758 -1.556
H13 1.721 3.574 1.383
H14 3.028 2.606 0.703
H15 2.396 3.985 -0.193
H16 -1.195 1.169 -2.160
H17 -2.471 -0.498 -0.509
H18 0.519 -0.756 0.508
H19 -0.442 -1.376 -2.432

Bonds of each atom but hydrogen, with their lengths:
C1: C2 1.459, H13 1.088, H14 1.089, H15 1.089
C2: C1 1.459, C3 1.206
C3: C2 1.206, C4 1.452
C4: C3 1.452, C5 1.496, C12 1.497, H16 1.083
C5: C4 1.496, C6 1.489, C12 1.493, H17 1.074
C6: C5 1.489, O7 1.416, C12 1.479, H18 1.083
O7: C6 1.416, C8 1.342
C8: O7 1.342, F9 1.336, F10 1.337, F11 1.319
F9: C8 1.336
F10: C8 1.337
F11: C8 1.319
C12: C4 1.497, C5 1.493, C6 1.479, H19 1.074

Triple bond: C2#C3

C6 [C@@H]: H18, O7, C12 clockwise seen from C5

SMILES: CC#C[C@@H]1[C@@H]2[C@@H](OC(F)(F)F)[C@H]12